Geometry of N#C[C@@H]1C[C@@H]1/C=C\Br, C6H6BrN (calculated, gas phase, Å, at the energy minimum):

14
N#C[C@@H]1C[C@@H]1/C=C\Br C6H6BrN
C 0.20 -0.41 0.40
H -1.70 -0.72 1.51
C -1.17 0.00 0.91
H 0.35 0.33 2.49
Br 2.15 -2.35 -1.37
H 1.68 -0.32 -2.76
C 0.08 0.62 1.49
H 0.28 1.64 1.22
C 1.40 -0.67 -1.78
H 0.51 -1.40 0.70
H 0.25 0.96 -1.31
C 0.62 0.01 -0.95
C -2.01 0.82 0.07
N -2.66 1.48 -0.62

Rotational constants (GHz): 3.785, 0.558, 0.520